## Calculated geometry and vibrations (gas phase, Å, at the energy minimum)

### C#Cn1nnc(Oc2cccnn2)n1, C7H4N6O

18
C#Cn1nnc(Oc2cccnn2)n1 C7H4N6O
C -2.9470 -2.8506 3.3193
C -2.5717 -2.0502 2.5085
N -2.1590 -1.1507 1.5848
N -2.8237 -0.9306 0.4401
N -2.1567 -0.0097 -0.1837
C -1.1052 0.2883 0.6110
O -0.2238 1.2663 0.3245
C 0.7611 0.9546 -0.5731
C 1.5780 2.0055 -0.9955
C 2.5625 1.6605 -1.8836
C 2.6477 0.3160 -2.2694
N 1.8356 -0.6277 -1.8219
N 0.8730 -0.2949 -0.9525
N -1.0662 -0.3952 1.7321
H -3.2760 -3.5600 4.0367
H 1.4195 3.0088 -0.6318
H 3.2514 2.3917 -2.2790
H 3.4004 -0.0222 -2.9665

Harmonic vibrations (cm^-1): 23, 49, 80, 134, 142, 207, 304, 342, 387, 416, 430, 527, 568, 596, 617, 624, 646, 682, 698, 747, 753, 819, 832, 886, 946, 1001, 1008, 1029, 1059, 1103, 1115, 1184, 1187, 1231, 1264, 1306, 1392, 1421, 1435, 1466, 1564, 1613, 1635, 2231, 3201, 3215, 3228, 3470
Zero-point energy: 72.6 kcal/mol
Entropy at 298.15 K (vibrations below 60 cm^-1 counted as 60): 436.1 J/(mol K)
Rotational constants (GHz): 2.326, 0.356, 0.340

### O=C(O)C(=O)CF, C3H3FO3

10
O=C(O)C(=O)CF C3H3FO3
O 0.4049 1.1365 1.5592
C 0.4681 1.1092 0.3622
O 0.9472 2.0915 -0.3918
C -0.0096 -0.0986 -0.4500
O 0.0836 -0.0843 -1.6519
C -0.5727 -1.2346 0.3581
F -0.9539 -2.2545 -0.4644
H 0.8794 1.7972 -1.3147
H 0.1825 -1.5852 1.0625
H -1.4295 -0.8773 0.9307

Harmonic vibrations (cm^-1): 90, 113, 183, 311, 380, 380, 528, 680, 702, 722, 844, 1016, 1056, 1162, 1246, 1265, 1397, 1440, 1473, 1796, 1840, 3062, 3112, 3675
Zero-point energy: 40.7 kcal/mol
Entropy at 298.15 K (vibrations below 60 cm^-1 counted as 60): 343.4 J/(mol K)
Rotational constants (GHz): 5.464, 1.827, 1.381

### CP(C)C(C)(C)c1ccccc1, C11H17P

29
CP(C)C(C)(C)c1ccccc1 C11H17P
C 2.4227 0.7794 -0.3942
P 1.6649 -0.7251 -1.1250
C 0.7127 0.0920 -2.4658
C 0.3199 -1.1618 0.1223
C 1.0404 -1.7111 1.3594
C -0.4703 -2.3212 -0.4962
C -0.5716 0.0139 0.4642
C -1.7452 0.2745 -0.2534
C -2.5467 1.3731 0.0391
C -2.1976 2.2466 1.0611
C -1.0391 2.0035 1.7885
C -0.2409 0.9038 1.4937
H 3.1545 1.1602 -1.1067
H 2.9559 0.5334 0.5232
H 1.6900 1.5603 -0.1881
H 0.0937 0.9120 -2.0998
H 0.0846 -0.6298 -2.9858
H 1.4291 0.4841 -3.1881
H 1.7259 -0.9939 1.8070
H 1.6217 -2.5910 1.0847
H 0.3110 -1.9994 2.1185
H 0.1920 -3.1721 -0.6528
H -1.2758 -2.6265 0.1742
H -0.9107 -2.0694 -1.4592
H -2.0496 -0.3869 -1.0508
H -3.4480 1.5414 -0.5339
H -2.8208 3.0991 1.2906
H -0.7528 2.6687 2.5914
H 0.6502 0.7421 2.0819

Harmonic vibrations (cm^-1): 39, 66, 90, 198, 210, 215, 227, 233, 254, 272, 281, 299, 307, 333, 375, 413, 455, 479, 545, 628, 637, 697, 710, 727, 758, 788, 828, 856, 872, 898, 920, 946, 965, 968, 987, 1003, 1018, 1026, 1052, 1100, 1126, 1174, 1176, 1177, 1214, 1281, 1312, 1318, 1327, 1360, 1400, 1419, 1465, 1468, 1477, 1477, 1482, 1490, 1502, 1504, 1524, 1537, 1624, 1648, 3027, 3029, 3031, 3033, 3106, 3109, 3115, 3116, 3118, 3120, 3126, 3127, 3179, 3186, 3201, 3208, 3212
Zero-point energy: 157.5 kcal/mol
Entropy at 298.15 K (vibrations below 60 cm^-1 counted as 60): 468.3 J/(mol K)
Rotational constants (GHz): 1.230, 0.609, 0.604

### Cc1snc(OC#N)c1C(C)C, C8H10N2OS

22
Cc1snc(OC#N)c1C(C)C C8H10N2OS
C -2.1908 1.8123 0.4870
C -0.7113 1.6328 0.3754
S 0.3779 2.9340 0.5840
N 1.7424 2.0477 0.3357
C 1.3713 0.8261 0.1056
O 2.3210 -0.1584 -0.1420
C 3.5654 0.2208 -0.1363
N 4.6987 0.4580 -0.1527
C -0.0070 0.4846 0.1067
C -0.5972 -0.8755 -0.1445
C -0.1425 -1.8918 0.9031
C -0.2921 -1.3651 -1.5603
H -2.4442 2.8544 0.6707
H -2.5900 1.2180 1.3077
H -2.6875 1.5000 -0.4305
H -1.6802 -0.7642 -0.0539
H 0.9316 -2.0598 0.8405
H -0.6432 -2.8454 0.7397
H -0.3760 -1.5498 1.9104
H -0.6469 -0.6552 -2.3063
H 0.7794 -1.5001 -1.7008
H -0.7788 -2.3232 -1.7392

Harmonic vibrations (cm^-1): 46, 59, 87, 108, 109, 171, 185, 231, 241, 250, 303, 307, 386, 400, 432, 483, 496, 547, 563, 639, 718, 738, 796, 889, 922, 935, 976, 985, 1047, 1090, 1100, 1145, 1171, 1208, 1250, 1349, 1370, 1405, 1418, 1425, 1438, 1479, 1490, 1495, 1500, 1503, 1512, 1520, 1619, 2317, 3041, 3042, 3043, 3046, 3118, 3118, 3120, 3124, 3128, 3130
Zero-point energy: 106.9 kcal/mol
Entropy at 298.15 K (vibrations below 60 cm^-1 counted as 60): 470.3 J/(mol K)
Rotational constants (GHz): 1.006, 0.757, 0.477